# Bond strengths, computed (isolated molecules, 298.15 K, some bonds left out, machine-learned potential, ±0.02 eV)

## C1NC2ONCC2CS1

bond: radicals formed, bond dissociation enthalpy (eV)
- C-H: C1NC2ONC[C]2CS1 + [H], 4.164
- N-H: C1[N]C2ONCC2CS1 + [H], 4.086
- C-H: [CH]1NOC2NCSCC12 + [H], 4.080
- C-H: C1N[C]2ONCC2CS1 + [H], 4.000
- C-H: [CH]1SCNC2ONCC12 + [H], 3.927
- C-H: [CH]1NC2ONCC2CS1 + [H], 3.786
- N-H: C1NC2O[N]CC2CS1 + [H], 3.321

## CO[SiH2]P(C)C

- O-Si: C[O] + CP(C)[SiH2], 4.739
- C-H: [CH2]O[SiH2]P(C)C + [H], 4.194
- C-H: [CH2]P(C)[SiH2]OC + [H], 4.121
- Si-H: CO[SiH]P(C)C + [H], 3.905
- C-O: [CH3] + CP(C)[SiH2][O], 3.411
- C-P: CO[SiH2][P]C + [CH3], 3.139
- P-Si: CO[SiH2] + C[P]C, 3.078

## C=C(C)C1COC1=O

- C-H: [CH]=C(C)C1COC1=O + [H], 4.878
- C-H: C=C(C)C1[CH]OC1=O + [H], 4.390
- C-C: C=[C]C1COC1=O + [CH3], 4.330
- C-C: C=[C]C + O=C1[CH]CO1, 4.269
- C-H: [CH2]C(=C)C1COC1=O + [H], 3.872
- C-H: C=C(C)[C]1COC1=O + [H], 3.677

## CSC1(C)CCCCO1

- C-H: [CH2]C1(SC)CCCCO1 + [H], 4.244
- C-H: CSC1(C)[CH]CCCO1 + [H], 4.215
- C-H: CSC1(C)CC[CH]CO1 + [H], 4.180
- C-H: CSC1(C)C[CH]CCO1 + [H], 4.136
- C-H: [CH2]SC1(C)CCCCO1 + [H], 4.074
- C-H: CSC1(C)CCC[CH]O1 + [H], 4.040
- C-C: CS[C]1CCCCO1 + [CH3], 3.515
- C-S: [CH3] + CC1([S])CCCCO1, 3.070
- C-S: C[S] + C[C]1CCCCO1, 2.890

## CCC(=O)CCl

- C-H: [CH2]CC(=O)CCl + [H], 4.415
- C-H: C[CH]C(=O)CCl + [H], 3.929
- C-H: CCC(=O)[CH]Cl + [H], 3.880
- C-C: [CH3] + [CH2]C(=O)CCl, 3.646
- C-C: [CH2]C + O=[C]CCl, 3.645
- C-C: CC[C]=O + [CH2]Cl, 3.460
- C-Cl: [CH2]C(=O)CC + [Cl], 3.307

## CC(=O)NCOC1CS1

- N-H: CC(=O)[N]COC1CS1 + [H], 4.742
- C-H: CC(=O)NCO[C]1CS1 + [H], 4.354
- C-H: [CH2]C(=O)NCOC1CS1 + [H], 4.274
- C-H: CC(=O)NCOC1[CH]S1 + [H], 4.268
- C-N: CC([NH])=O + [CH2]OC1CS1, 4.237
- C-H: CC(=O)N[CH]OC1CS1 + [H], 4.222
- C-N: C[C]=O + [NH]COC1CS1, 4.190
- C-O: CC(=O)NC[O] + [CH]1CS1, 3.929
- C-C: [CH3] + O=[C]NCOC1CS1, 3.898

## C=Cc1nc(S)cs1

- C-H: C=Cc1nc(S)[c]s1 + [H], 5.168
- C-H: [CH]=Cc1nc(S)cs1 + [H], 4.841
- C-H: C=[C]c1nc(S)cs1 + [H], 4.494
- C-S: C=Cc1n[c]cs1 + [SH], 3.883
- S-H: C=Cc1nc([S])cs1 + [H], 3.463

## CC(F)C1CC1

- C-F: C[CH]C1CC1 + [F], 4.920
- C-H: CC(F)C1[CH]C1 + [H], 4.732
- C-H: CC(F)[C]1CC1 + [H], 4.684
- C-H: [CH2]C(F)C1CC1 + [H], 4.486
- C-C: C[CH]F + [CH]1CC1, 4.354
- C-H: C[C](F)C1CC1 + [H], 4.204
- C-C: [CH3] + F[CH]C1CC1, 3.938